**Computed electron affinities of radicals (gas phase, 298.15 K, ±2 kJ/mol)**

radical	anion	electron affinity (kJ/mol)
CC(C)(C)C=C(C[O])C1CC1	CC(C)(C)C=C(C[O-])C1CC1	203.9
[C]#Cc1cocc1CC	[C-]#Cc1cocc1CC	297.4
CSCCP([O])(=O)O	CSCCP(=O)([O-])O	365.4